Enthalpies of homolysis of O=C(F)CC(F)F, computed (gas phase, 298.15 K, ±0.4 kcal/mol):

bond	radicals formed	enthalpy of homolysis (kcal/mol)
C-F	O=[C]CC(F)F + [F]	121.4
C-F	O=C(F)C[CH]F + [F]	120.6
C-H	O=C(F)C[C](F)F + [H]	102.8
C-H	O=C(F)[CH]C(F)F + [H]	98.4
C-C	O=[C]F + [CH2]C(F)F	95.8
C-C	[CH2]C(=O)F + F[CH]F	89.0